Heats of reaction (calculated, isolated molecules, 298.15 K, ±0.03 eV)

reaction	reaction enthalpy (eV)
CN(C)C1CSCS1 + OO = CN(C)C1CSCS1=O + O	-2.159
CN(C)C1CSCS1 + ClCl = CN(C)C1SCSC1Cl + Cl	-1.232
CN(C)C1CSCS1 + OO = CN(C)C1CS(=O)CS1 + O	-2.239
CN(C)C1CSCS1 + ClCl = CN(CCl)C1CSCS1 + Cl	-1.419